## Calculated conformers of C=C(/C=C\CCl)c1ccc(Cl)cc1 (isolated molecules, atoms numbered as in the SMILES, hydrogens last, from a machine-learned potential, ±0.004 eV)

conformer: shape, relative energy (eV)
- 1: C1-C2-C3-C4 -48°; C3-C4-C5-Cl6 105°; C1-C2-C7-C8 149°, 0.000
- 2: C1-C2-C3-C4 155°; C3-C4-C5-Cl6 118°; C1-C2-C7-C8 131°, 0.013
- 3: C1-C2-C3-C4 51°; C3-C4-C5-Cl6 127°; C1-C2-C7-C8 -148°, 0.018
- 4: C1-C2-C3-C4 -153°; C3-C4-C5-Cl6 132°; C1-C2-C7-C8 47°, 0.045